# Conformers (calculated, isolated molecules, atoms numbered as in the SMILES, hydrogens last, ±0.4 kJ/mol)

## C=CCC/C(=N\O)NC(C)=O

{"conformer": "1", "shape": "C1-C2-C3-C4 -123°; C2-C3-C4-C5 57°; C3-C4-C5-N6 -110°; C5-N6-O7-H19 -180°; C4-C5-N8-C9 22°", "energy_above_the_lowest_kj_per_mol": 0.0}
{"conformer": "2", "shape": "C1-C2-C3-C4 -117°; C2-C3-C4-C5 -178°; C3-C4-C5-N6 -85°; C5-N6-O7-H19 -179°; C4-C5-N8-C9 -23°", "energy_above_the_lowest_kj_per_mol": 0.1}
{"conformer": "3", "shape": "C1-C2-C3-C4 116°; C2-C3-C4-C5 -64°; C3-C4-C5-N6 -82°; C5-N6-O7-H19 -178°; C4-C5-N8-C9 3°", "energy_above_the_lowest_kj_per_mol": 0.4}
{"conformer": "4", "shape": "C1-C2-C3-C4 114°; C2-C3-C4-C5 177°; C3-C4-C5-N6 -91°; C5-N6-O7-H19 -179°; C4-C5-N8-C9 -12°", "energy_above_the_lowest_kj_per_mol": 0.9}
{"conformer": "5", "shape": "C1-C2-C3-C4 0°; C2-C3-C4-C5 177°; C3-C4-C5-N6 -83°; C5-N6-O7-H19 -178°; C4-C5-N8-C9 -26°", "energy_above_the_lowest_kj_per_mol": 2.0}

## CS(=O)(=O)[C@H](O)CC#N

{"conformer": "1", "shape": "C1-S2-C5-O6 62°; S2-C5-O6-H14 52°; S2-C5-C7-C8 73°", "energy_above_the_lowest_kj_per_mol": 0.0}
{"conformer": "2", "shape": "C1-S2-C5-O6 -64°; S2-C5-O6-H14 -55°; S2-C5-C7-C8 -177°", "energy_above_the_lowest_kj_per_mol": 0.2}
{"conformer": "3", "shape": "C1-S2-C5-O6 -153°; S2-C5-O6-H14 39°; S2-C5-C7-C8 -70°; hydrogen bond O6-H···O3 2.12 Å", "energy_above_the_lowest_kj_per_mol": 1.4}
{"conformer": "4", "shape": "C1-S2-C5-O6 62°; S2-C5-O6-H14 59°; S2-C5-C7-C8 -169°", "energy_above_the_lowest_kj_per_mol": 3.3}
{"conformer": "5", "shape": "C1-S2-C5-O6 -62°; S2-C5-O6-H14 -63°; S2-C5-C7-C8 79°", "energy_above_the_lowest_kj_per_mol": 4.1}

## C[C@H](c1nncnc1C(F)(F)F)[C@H](N)N(C)CC(C)(C)C

{"conformer": "1", "shape": "C1-C2-C3-N4 -64°; N7-C8-C9-F10 -115°; C1-C2-C13-N14 -48°; C2-C13-N14-H28 175°; C2-C13-N15-C16 79°", "energy_above_the_lowest_kj_per_mol": 0.0}
{"conformer": "2", "shape": "C1-C2-C3-N4 -74°; N7-C8-C9-F10 127°; C1-C2-C13-N14 -61°; C2-C13-N14-H28 76°; C2-C13-N15-C16 -156°", "energy_above_the_lowest_kj_per_mol": 10.0}
{"conformer": "3", "shape": "C1-C2-C3-N4 -76°; N7-C8-C9-F10 -115°; C1-C2-C13-N14 -63°; C2-C13-N14-H28 179°; C2-C13-N15-C16 42°", "energy_above_the_lowest_kj_per_mol": 11.2}
{"conformer": "4", "shape": "C1-C2-C3-N4 -68°; N7-C8-C9-F10 -118°; C1-C2-C13-N14 42°; C2-C13-N14-H28 52°; C2-C13-N15-C16 -63°; hydrogen bond N14-H···N4 2.24 Å", "energy_above_the_lowest_kj_per_mol": 11.4}
{"conformer": "5", "shape": "C1-C2-C3-N4 -70°; N7-C8-C9-F10 -118°; C1-C2-C13-N14 44°; C2-C13-N14-H28 -62°; C2-C13-N15-C16 167°; hydrogen bond N14-H···N4 2.29 Å", "energy_above_the_lowest_kj_per_mol": 12.4}

## CP(C)[C@H](O)Cc1ccc(Cl)cc1

{"conformer": "1", "shape": "C1-P2-C4-O5 -64°; P2-C4-O5-H21 -65°; P2-C4-C6-C7 63°; C4-C6-C7-C8 -96°", "energy_above_the_lowest_kj_per_mol": 0.0}
{"conformer": "2", "shape": "C1-P2-C4-O5 -68°; P2-C4-O5-H21 -64°; P2-C4-C6-C7 65°; C4-C6-C7-C8 -92°", "energy_above_the_lowest_kj_per_mol": 2.4}
{"conformer": "3", "shape": "C1-P2-C4-O5 -65°; P2-C4-O5-H21 -178°; P2-C4-C6-C7 178°; C4-C6-C7-C8 84°", "energy_above_the_lowest_kj_per_mol": 2.5}
{"conformer": "4", "shape": "C1-P2-C4-O5 -49°; P2-C4-O5-H21 73°; P2-C4-C6-C7 -166°; C4-C6-C7-C8 -84°", "energy_above_the_lowest_kj_per_mol": 4.1}
{"conformer": "5", "shape": "C1-P2-C4-O5 38°; P2-C4-O5-H21 165°; P2-C4-C6-C7 56°; C4-C6-C7-C8 -102°", "energy_above_the_lowest_kj_per_mol": 5.0}

## O=Cc1coc([N+](=O)[O-])n1

{"conformer": "1", "shape": "O1-C2-C3-C4 0°; O5-C6-N7-O8 -180°", "energy_above_the_lowest_kj_per_mol": 0.0}
{"conformer": "2", "shape": "O1-C2-C3-C4 -179°; O5-C6-N7-O8 180°", "energy_above_the_lowest_kj_per_mol": 10.9}

## CSc1ccc(C(C)C)cn1

{"conformer": "1", "shape": "C1-S2-C3-C4 180°; C5-C6-C7-C8 -63°", "energy_above_the_lowest_kj_per_mol": 0.0}
{"conformer": "2", "shape": "C1-S2-C3-C4 -180°; C5-C6-C7-C8 118°", "energy_above_the_lowest_kj_per_mol": 2.3}
{"conformer": "3", "shape": "C1-S2-C3-C4 179°; C5-C6-C7-C8 70°", "energy_above_the_lowest_kj_per_mol": 2.8}